**Tautomers (computed, gas phase, 298.15 K, ±0.02 eV)**

| tautomer A | tautomer B | ΔH (A to B) (eV) | ΔG (A to B) (eV) |
| --- | --- | --- | --- |
| CN(CCN)C(O)=CS(C)(=O)=O | CN(CCN)C(=O)CS(C)(=O)=O | -0.595 | -0.603 |
| C=C(O)c1ccccc1OC | COc1ccccc1C(C)=O | -0.475 | -0.492 |
| COc1ccc2c(c1)OC(=N)C2 | COc1ccc2cc(N)oc2c1 | 0.025 | 0.019 |
| CC=C(O)S(C)=O | CCC(=O)S(C)=O | -0.298 | -0.323 |
| C[Si](C)(C)C(N)C(O)=NCOC(F)(F)F | C[Si](C)(C)C(N)C(=O)NCOC(F)(F)F | -0.595 | -0.590 |
| C[Si](C)(C)C(N)=C(O)NCOC(F)(F)F | C[Si](C)(C)C(N)C(=O)NCOC(F)(F)F | -0.997 | -0.987 |
| C[Si](C)(C)C(=N)C(O)NCOC(F)(F)F | C[Si](C)(C)C(N)C(=O)NCOC(F)(F)F | -1.040 | -1.018 |
| C=C(O)C1CCC2CCCC2CS1 | CC(=O)C1CCC2CCCC2CS1 | -0.496 | -0.516 |
| CC(O)=C1CCC2CCCC2CS1 | CC(=O)C1CCC2CCCC2CS1 | -0.267 | -0.283 |